**Calculated bond dissociation enthalpies (gas phase, 298.15 K, ±0.5 kcal/mol)**

FC(F)(F)C1CCCC2SCCCC21:

| bond | radicals formed | bond dissociation enthalpy (kcal/mol) |
| --- | --- | --- |
| C-F | fluorine atom, [F] + F[C](F)C1CCCC2SCCCC21 | 125.4 |
| C-H | FC(F)(F)C1[CH]CCC2SCCCC21 + hydrogen atom, [H] | 100.0 |
| C-H | FC(F)(F)[C]1CCCC2SCCCC12 + hydrogen atom, [H] | 99.4 |
| C-H | FC(F)(F)C1C[CH]CC2SCCCC21 + hydrogen atom, [H] | 99.3 |
| C-H | FC(F)(F)C1CCCC2SCC[CH]C21 + hydrogen atom, [H] | 98.9 |
| C-H | FC(F)(F)C1CC[CH]C2SCCCC21 + hydrogen atom, [H] | 98.7 |
| C-H | FC(F)(F)C1CCCC2SC[CH]CC21 + hydrogen atom, [H] | 98.2 |
| C-C | F[C](F)F + [CH]1CCCC2SCCCC12 | 97.8 |
| C-H | FC(F)(F)C1CCCC2SCCC[C]21 + hydrogen atom, [H] | 96.5 |
| C-H | FC(F)(F)C1CCCC2S[CH]CCC21 + hydrogen atom, [H] | 93.6 |
| C-H | FC(F)(F)C1CCC[C]2SCCCC21 + hydrogen atom, [H] | 92.6 |

FC(F)(F)C1CCCCC1OCC1CCCc2nnsc21:

| bond | radicals formed | bond dissociation enthalpy (kcal/mol) |
| --- | --- | --- |
| C-F | fluorine atom, [F] + F[C](F)C1CCCCC1OCC1CCCc2nnsc21 | 127.2 |
| C-H | FC(F)(F)C1[CH]CCCC1OCC1CCCc2nnsc21 + hydrogen atom, [H] | 100.3 |
| C-C | F[C](F)F + [CH]1CCCCC1OCC1CCCc2nnsc21 | 99.7 |
| C-H | FC(F)(F)C1CC[CH]CC1OCC1CCCc2nnsc21 + hydrogen atom, [H] | 99.6 |
| C-H | FC(F)(F)C1CCC[CH]C1OCC1CCCc2nnsc21 + hydrogen atom, [H] | 99.5 |
| C-H | FC(F)(F)C1C[CH]CCC1OCC1CCCc2nnsc21 + hydrogen atom, [H] | 99.2 |
| C-H | FC(F)(F)C1CCCCC1OCC1[CH]CCc2nnsc21 + hydrogen atom, [H] | 99.0 |
| C-H | FC(F)(F)[C]1CCCCC1OCC1CCCc2nnsc21 + hydrogen atom, [H] | 98.8 |
| C-H | FC(F)(F)C1CCCCC1OCC1C[CH]Cc2nnsc21 + hydrogen atom, [H] | 98.5 |
| C-H | FC(F)(F)C1CCCC[C]1OCC1CCCc2nnsc21 + hydrogen atom, [H] | 96.4 |
| C-H | FC(F)(F)C1CCCCC1O[CH]C1CCCc2nnsc21 + hydrogen atom, [H] | 95.5 |
| C-H | FC(F)(F)C1CCCCC1OCC1CC[CH]c2nnsc21 + hydrogen atom, [H] | 89.1 |
| C-O | [O]C1CCCCC1C(F)(F)F + [CH2]C1CCCc2nnsc21 | 88.2 |
| C-O | FC(F)(F)C1[CH]CCCC1 + [O]CC1CCCc2nnsc21 | 86.8 |
| C-H | FC(F)(F)C1CCCCC1OC[C]1CCCc2nnsc21 + hydrogen atom, [H] | 85.0 |
| C-C | [CH2]OC1CCCCC1C(F)(F)F + [CH]1CCCc2nnsc21 | 73.7 |

FC(F)(F)C1CCCCCO1:

| bond | radicals formed | bond dissociation enthalpy (kcal/mol) |
| --- | --- | --- |
| C-F | fluorine atom, [F] + F[C](F)C1CCCCCO1 | 127.6 |
| C-H | FC(F)(F)C1CC[CH]CCO1 + hydrogen atom, [H] | 97.8 |
| C-H | FC(F)(F)C1C[CH]CCCO1 + hydrogen atom, [H] | 97.6 |
| C-H | FC(F)(F)C1[CH]CCCCO1 + hydrogen atom, [H] | 97.6 |
| C-H | FC(F)(F)[C]1CCCCCO1 + hydrogen atom, [H] | 96.9 |
| C-H | FC(F)(F)C1CCC[CH]CO1 + hydrogen atom, [H] | 96.7 |
| C-H | FC(F)(F)C1CCCC[CH]O1 + hydrogen atom, [H] | 95.2 |
| C-C | F[C](F)F + [CH]1CCCCCO1 | 94.0 |

FC(F)(F)C1CCCS1:

| bond | radicals formed | bond dissociation enthalpy (kcal/mol) |
| --- | --- | --- |
| C-F | fluorine atom, [F] + F[C](F)C1CCCS1 | 126.2 |
| C-H | FC(F)(F)C1C[CH]CS1 + hydrogen atom, [H] | 98.5 |
| C-H | FC(F)(F)C1[CH]CCS1 + hydrogen atom, [H] | 98.5 |
| C-H | FC(F)(F)C1CC[CH]S1 + hydrogen atom, [H] | 92.4 |
| C-H | FC(F)(F)[C]1CCCS1 + hydrogen atom, [H] | 91.4 |
| C-C | F[C](F)F + [CH]1CCCS1 | 90.8 |

FC(F)(F)C1CCON1:

| bond | radicals formed | bond dissociation enthalpy (kcal/mol) |
| --- | --- | --- |
| C-F | fluorine atom, [F] + F[C](F)C1CCON1 | 127.6 |
| C-H | FC(F)(F)C1[CH]CON1 + hydrogen atom, [H] | 100.2 |
| C-H | FC(F)(F)C1C[CH]ON1 + hydrogen atom, [H] | 95.4 |
| C-H | FC(F)(F)[C]1CCON1 + hydrogen atom, [H] | 95.0 |
| C-C | F[C](F)F + [CH]1CCON1 | 94.6 |
| N-H | FC(F)(F)C1CCO[N]1 + hydrogen atom, [H] | 80.2 |

FC(F)(F)C1CCSCC1:

| bond | radicals formed | bond dissociation enthalpy (kcal/mol) |
| --- | --- | --- |
| C-F | fluorine atom, [F] + F[C](F)C1CCSCC1 | 127.7 |
| C-C | F[C](F)F + [CH]1CCSCC1 | 100.2 |
| C-H | FC(F)(F)[C]1CCSCC1 + hydrogen atom, [H] | 99.6 |
| C-H | FC(F)(F)C1[CH]CSCC1 + hydrogen atom, [H] | 99.2 |
| C-H | FC(F)(F)C1C[CH]SCC1 + hydrogen atom, [H] | 93.4 |

FC(F)(F)C1CCSN1:

| bond | radicals formed | bond dissociation enthalpy (kcal/mol) |
| --- | --- | --- |
| C-F | fluorine atom, [F] + F[C](F)C1CCSN1 | 127.2 |
| C-H | FC(F)(F)C1[CH]CSN1 + hydrogen atom, [H] | 98.9 |
| C-C | F[C](F)F + [CH]1CCSN1 | 93.9 |
| C-H | FC(F)(F)[C]1CCSN1 + hydrogen atom, [H] | 93.4 |
| C-H | FC(F)(F)C1C[CH]SN1 + hydrogen atom, [H] | 91.9 |
| N-H | FC(F)(F)C1CCS[N]1 + hydrogen atom, [H] | 78.5 |

FC(F)(F)C1CNC1:

| bond | radicals formed | bond dissociation enthalpy (kcal/mol) |
| --- | --- | --- |
| C-F | fluorine atom, [F] + F[C](F)C1CNC1 | 127.1 |
| C-H | FC(F)(F)[C]1CNC1 + hydrogen atom, [H] | 102.9 |
| C-C | F[C](F)F + [CH]1CNC1 | 102.6 |
| N-H | FC(F)(F)C1C[N]C1 + hydrogen atom, [H] | 94.4 |
| C-H | FC(F)(F)C1[CH]NC1 + hydrogen atom, [H] | 94.1 |